Geometry (computed, isolated molecules, Å, at the energy minimum)

32
C15H14N2O
C 0.8154 0.2806 -1.1348
H -3.0564 -0.1935 4.7288
C 3.2084 3.6636 -1.5406
C 1.2311 -0.9338 -1.6912
H 1.1985 2.3849 -0.7928
H -2.6996 -1.7921 -0.8905
C -1.8715 -1.9939 -0.2078
C -1.4232 -1.8516 2.2648
C 1.5494 1.4649 -1.2330
H 2.2592 4.0218 -1.9446
C 2.7453 1.3803 -1.9316
O 3.5850 2.4363 -2.1268
H -4.4931 0.4220 2.8101
C -1.7204 -1.3822 3.5368
H -1.6956 -3.0681 -0.2184
C -3.3318 -0.6888 1.3863
C -0.6308 -1.3438 -0.7281
C 3.1836 0.1672 -2.5018
C -3.6315 -0.2135 2.6615
C 2.4404 -0.9898 -2.3890
H -1.0902 -1.6555 4.3714
C -2.2286 -1.5116 1.1755
H 3.1276 3.5736 -0.4553
N -0.3875 -0.0055 -0.5300
H -0.9406 0.6035 0.0455
C -2.8261 -0.5591 3.7384
N 0.3071 -1.9349 -1.4179
H 2.7810 -1.9178 -2.8245
H 4.1257 0.1761 -3.0301
H -0.5586 -2.4840 2.1075
H 3.9943 4.3697 -1.7874
H -3.9664 -0.4246 0.5495

Structure: COc1ccc2nc(Cc3ccccc3)[nH]c2c1